# Calculated bonds broken and formed (gas phase, 298.15 K, bond dissociation enthalpies in kcal/mol, ±0.5 kcal/mol)

CC(=O)c1nc(F)co1 + hydrogen bromide, Br → CC(=O)c1nc(Br)co1 + hydrogen fluoride, F
Broken: C-F in CC(=O)c1nc(F)co1 129.1, Br-H in hydrogen bromide, Br 87.2
Formed: C-Br in CC(=O)c1nc(Br)co1 85.0, F-H in hydrogen fluoride, F 136.3
ΔH = 216.3 - 221.3 = -5.0 kcal/mol